Calculated reaction energies (gas phase, 298.15 K, machine-learned potential, ±2 kJ/mol)

reaction                                                            type                                reaction enthalpy (kJ/mol)
OB(O)OCS + chlorine (ClCl) ⇌ OB(O)OC(S)Cl + hydrogen chloride (Cl)  chlorination of a saturated carbon  -114
OCCOB(O)O + methane (C) ⇌ ethanol (CCO) + COB(O)O                   exchange of groups with methane     26